One bond to hydrogen stretched or pressed, calculated positions (Å) and forces (eV/Å, ±0.009). Atoms in the order of the SMILES, hydrogens last

molecule                         bond    relaxed length (Å)  length (Å)  force on H, away from its neighbour (eV/Å)  energy above the relaxed shape (eV)
C=CC[C@H]1CC[C@@H]1[S@](C)=O     C5–H17  1.090               1.199       -2.601                                      0.157
C#CCC/C(O)=C\CO                  C4–H13  1.091               1.003       3.671                                       0.146
CN(C)[C@H]1C(=O)NC(=O)[C@@H]1Cl  C1–H14  1.087               1.415       -4.513                                      1.002

**C=CC[C@H]1CC[C@@H]1[S@](C)=O**

atom x y z Fx Fy Fz
C1 -0.737 2.432 -2.986 0.008 0.016 -0.002
C2 -1.208 1.378 -2.323 -0.011 -0.011 -0.016
C3 -1.077 1.181 -0.846 -0.019 -0.009 0.034
C4 -0.250 -0.048 -0.517 0.049 0.121 0.018
C5 1.261 -0.042 -0.838 0.827 2.150 0.021
C6 1.516 -0.777 0.496 0.055 0.121 0.034
C7 0.123 -0.307 0.959 -0.009 0.009 0.007
S8 -0.928 -1.498 1.805 0.002 -0.033 -0.012
C9 0.110 -1.667 3.261 -0.006 0.003 -0.009
O10 -0.811 -2.774 1.051 -0.001 0.031 0.013
H11 -0.239 3.241 -2.467 0.003 -0.004 -0.005
H12 -0.841 2.518 -4.058 -0.002 0.000 0.002
H13 -1.700 0.583 -2.873 -0.003 -0.002 0.001
H14 -0.612 2.064 -0.400 0.005 -0.016 -0.005
H15 -2.069 1.073 -0.395 0.009 -0.002 -0.012
H16 -0.709 -0.950 -0.927 0.015 -0.006 -0.011
H17 1.695 1.076 -0.821 -0.944 -2.423 -0.043
H18 1.582 -0.535 -1.753 0.036 0.114 0.021
H19 2.371 -0.472 1.094 -0.018 -0.021 -0.010
H20 1.515 -1.858 0.362 -0.001 -0.023 -0.022
H21 0.137 0.610 1.553 0.004 -0.008 -0.010
H22 -0.354 -2.414 3.900 -0.004 -0.002 0.000
H23 0.166 -0.711 3.780 -0.002 0.001 0.004
H24 1.095 -2.003 2.946 0.009 -0.003 0.001

**C#CCC/C(O)=C\CO**

atom x y z Fx Fy Fz
C1 -2.288 -0.942 -1.154 -0.044 -0.069 -0.015
C2 -1.800 0.138 -0.930 0.011 0.047 0.004
C3 -1.197 1.446 -0.680 -0.032 -0.083 0.015
C4 0.313 1.361 -0.404 -1.235 -3.203 -0.170
C5 0.603 0.678 0.891 -0.015 -0.104 -0.008
O6 0.208 1.475 1.933 -0.005 0.004 0.036
C7 1.129 -0.538 1.072 0.000 -0.010 0.021
C8 1.492 -1.493 -0.018 0.022 -0.001 -0.006
O9 0.514 -2.515 -0.178 -0.016 0.001 -0.003
H10 -2.742 -1.881 -1.358 0.019 0.028 0.007
H11 -1.369 2.081 -1.548 0.002 0.016 -0.014
H12 -1.692 1.915 0.171 0.003 0.001 -0.004
H13 0.676 2.295 -0.351 1.308 3.425 0.183
H14 0.807 0.853 -1.227 -0.017 -0.070 -0.013
H15 0.338 0.995 2.756 -0.001 0.024 -0.037
H16 1.230 -0.905 2.088 0.007 -0.005 -0.003
H17 1.652 -0.968 -0.962 0.002 -0.003 0.007
H18 2.416 -2.013 0.226 -0.017 0.010 0.000
H19 -0.323 -2.066 -0.331 0.008 -0.006 -0.001

**CN(C)[C@H]1C(=O)NC(=O)[C@@H]1Cl**

atom x y z Fx Fy Fz
C1 -1.293 0.451 -1.036 -2.533 -0.968 -2.341
N2 -0.539 -0.764 -0.757 -0.272 0.098 -0.308
C3 0.082 -1.273 -1.974 0.012 -0.015 -0.035
C4 0.422 -0.607 0.324 -0.046 0.039 0.062
C5 1.299 0.646 0.175 0.009 0.036 0.024
O6 2.085 0.887 -0.703 0.010 -0.007 -0.012
N7 0.968 1.511 1.206 -0.013 -0.010 0.012
C8 0.027 1.026 2.096 0.017 -0.011 -0.032
O9 -0.454 1.634 3.012 -0.009 0.012 0.013
C10 -0.265 -0.413 1.678 -0.004 -0.008 0.021
Cl11 0.409 -1.487 2.927 0.002 0.006 -0.004
H12 -1.770 0.824 -0.130 -0.203 -0.078 -0.147
H13 -0.671 1.252 -1.461 -0.231 -0.104 -0.237
H14 -2.315 0.145 -1.965 3.251 1.012 2.963
H15 0.612 -2.196 -1.750 0.021 -0.008 0.016
H16 -0.706 -1.494 -2.694 0.001 0.020 0.028
H17 0.784 -0.563 -2.424 -0.010 -0.009 0.001
H18 1.063 -1.484 0.337 -0.009 -0.009 -0.018
H19 1.362 2.436 1.288 0.005 0.006 -0.004
H20 -1.333 -0.601 1.632 0.005 0.000 -0.001